Conformers of NC(=O)[C@H]1CC[C@H]2S[C@]2(C(=O)O)C1, computed (isolated molecules, atoms numbered as in the SMILES, hydrogens last, machine-learned potential, ±0.004 eV)

| conformer | shape | energy above the lowest (eV) |
| --- | --- | --- |
| 1 | H14-N1-C2-O3 -176°; N1-C2-C4-C5 -77°; S8-C9-C10-O11 -165°; C9-C10-O12-H22 -8°; hydrogen bond N1-H···O11 2.01 Å | 0.000 |
| 2 | H14-N1-C2-O3 -176°; N1-C2-C4-C5 -81°; S8-C9-C10-O11 -149°; C9-C10-O12-H22 -180°; hydrogen bond N1-H···O11 2.06 Å | 0.082 |
| 3 | H14-N1-C2-O3 -178°; N1-C2-C4-C5 -82°; S8-C9-C10-O11 38°; C9-C10-O12-H22 176° | 0.186 |